Calculated bond strengths (isolated molecules, 298.15 K, some bonds left out, from a machine-learned potential, ±0.6 kcal/mol):

CCCC(O)C(O)Br:

| bond | radicals formed | bond dissociation enthalpy (kcal/mol) |
| --- | --- | --- |
| O-H | CCCC([O])C(O)Br + hydrogen atom, [H] | 108.2 |
| O-H | CCCC(O)C([O])Br + hydrogen atom, [H] | 106.9 |
| C-H | [CH2]CCC(O)C(O)Br + hydrogen atom, [H] | 101.5 |
| C-O | CCCC(O)[CH]Br + hydroxyl radical, [OH] | 100.1 |
| C-H | CC[CH]C(O)C(O)Br + hydrogen atom, [H] | 99.6 |
| C-H | C[CH]CC(O)C(O)Br + hydrogen atom, [H] | 98.7 |
| C-H | CCCC(O)[C](O)Br + hydrogen atom, [H] | 98.5 |
| C-O | CCC[CH]C(O)Br + hydroxyl radical, [OH] | 95.1 |
| C-C | ethyl radical, [CH2]C + [CH2]C(O)C(O)Br | 89.8 |
| C-C | methyl radical, [CH3] + [CH2]CC(O)C(O)Br | 89.5 |
| C-H | CCC[C](O)C(O)Br + hydrogen atom, [H] | 88.5 |
| C-C | CCC[CH]O + O[CH]Br | 88.4 |
| C-C | [CH2]CC + O[CH]C(O)Br | 86.8 |
| C-Br | CCCC(O)[CH]O + bromine atom, [Br] | 70.4 |

CC(=O)NCCCc1ccccc1:

| bond | radicals formed | bond dissociation enthalpy (kcal/mol) |
| --- | --- | --- |
| C-H | CC(=O)NCCCc1cc[c]cc1 + hydrogen atom, [H] | 113.0 |
| C-H | CC(=O)NCCCc1c[c]ccc1 + hydrogen atom, [H] | 112.5 |
| C-H | CC(=O)NCCCc1[c]cccc1 + hydrogen atom, [H] | 112.5 |
| N-H | CC(=O)[N]CCCc1ccccc1 + hydrogen atom, [H] | 107.4 |
| C-C | [CH2]CCNC(C)=O + phenyl radical, [c]1ccccc1 | 103.8 |
| C-H | CC(=O)NC[CH]Cc1ccccc1 + hydrogen atom, [H] | 99.6 |
| C-H | [CH2]C(=O)NCCCc1ccccc1 + hydrogen atom, [H] | 99.4 |
| C-N | CC([NH])=O + [CH2]CCc1ccccc1 | 97.0 |
| C-N | acetyl radical, C[C]=O + [NH]CCCc1ccccc1 | 96.8 |
| C-H | CC(=O)N[CH]CCc1ccccc1 + hydrogen atom, [H] | 94.4 |
| C-C | methyl radical, [CH3] + O=[C]NCCCc1ccccc1 | 88.7 |
| C-H | CC(=O)NCC[CH]c1ccccc1 + hydrogen atom, [H] | 87.2 |
| C-C | [CH2]NC(C)=O + [CH2]Cc1ccccc1 | 85.0 |
| C-C | [CH2]CNC(C)=O + benzyl radical, [CH2]c1ccccc1 | 79.2 |

NC(=O)C1CCCC([N+](=O)[O-])O1:

| bond | radicals formed | bond dissociation enthalpy (kcal/mol) |
| --- | --- | --- |
| N-H | [NH]C(=O)C1CCCC([N+](=O)[O-])O1 + hydrogen atom, [H] | 114.4 |
| C-N | amino radical, [NH2] + O=[C]C1CCCC([N+](=O)[O-])O1 | 100.9 |
| C-H | NC(=O)C1[CH]CCC([N+](=O)[O-])O1 + hydrogen atom, [H] | 100.3 |
| C-H | NC(=O)C1C[CH]CC([N+](=O)[O-])O1 + hydrogen atom, [H] | 98.6 |
| C-C | N[C]=O + O=[N+]([O-])C1CCC[CH]O1 | 85.4 |
| C-N | NC(=O)C1CCC[CH]O1 + O=[N+][O-] | 58.1 |

CC(=O)CCCCCOC(C)=O:

| bond | radicals formed | bond dissociation enthalpy (kcal/mol) |
| --- | --- | --- |
| C-O | CC(=O)CCCCC[O] + acetyl radical, C[C]=O | 99.5 |
| C-H | [CH2]C(=O)OCCCCCC(C)=O + hydrogen atom, [H] | 98.5 |
| C-H | CC(=O)C[CH]CCCOC(C)=O + hydrogen atom, [H] | 98.1 |
| C-H | CC(=O)CCCC[CH]OC(C)=O + hydrogen atom, [H] | 97.7 |
| C-H | CC(=O)CC[CH]CCOC(C)=O + hydrogen atom, [H] | 97.5 |
| C-H | CC(=O)CCC[CH]COC(C)=O + hydrogen atom, [H] | 97.5 |
| C-H | [CH2]C(=O)CCCCCOC(C)=O + hydrogen atom, [H] | 96.3 |
| C-C | CC(=O)CCCCCO[C]=O + methyl radical, [CH3] | 94.5 |
| C-H | CC(=O)[CH]CCCCOC(C)=O + hydrogen atom, [H] | 91.8 |
| C-C | [CH2]CCC(C)=O + [CH2]COC(C)=O | 90.3 |
| C-C | [CH2]CC(C)=O + [CH2]CCOC(C)=O | 89.3 |
| C-C | [CH2]CCCC(C)=O + [CH2]OC(C)=O | 89.3 |
| C-O | [CH2]CCCCC(C)=O + CC([O])=O | 89.2 |
| C-C | methyl radical, [CH3] + CC(=O)OCCCCC[C]=O | 84.4 |
| C-C | [CH2]C(C)=O + [CH2]CCCOC(C)=O | 84.0 |
| C-C | acetyl radical, C[C]=O + [CH2]CCCCOC(C)=O | 83.8 |

O=C(Nc1cnoc1)c1cccc2ccccc12:

| bond | radicals formed | bond dissociation enthalpy (kcal/mol) |
| --- | --- | --- |
| C-H | O=C(Nc1[c]onc1)c1cccc2ccccc12 + hydrogen atom, [H] | 120.4 |
| C-H | O=C(Nc1[c]noc1)c1cccc2ccccc12 + hydrogen atom, [H] | 117.1 |
| C-N | [NH]C(=O)c1cccc2ccccc12 + [c]1cnoc1 | 115.2 |
| C-H | O=C(Nc1cnoc1)c1cccc2[c]cccc12 + hydrogen atom, [H] | 113.2 |
| C-H | O=C(Nc1cnoc1)c1cc[c]c2ccccc12 + hydrogen atom, [H] | 113.2 |
| C-H | O=C(Nc1cnoc1)c1c[c]cc2ccccc12 + hydrogen atom, [H] | 113.2 |
| C-H | O=C(Nc1cnoc1)c1cccc2c[c]ccc12 + hydrogen atom, [H] | 112.9 |
| C-H | O=C(Nc1cnoc1)c1cccc2cc[c]cc12 + hydrogen atom, [H] | 112.8 |
| C-H | O=C(Nc1cnoc1)c1[c]ccc2ccccc12 + hydrogen atom, [H] | 111.2 |
| C-H | O=C(Nc1cnoc1)c1cccc2ccc[c]c12 + hydrogen atom, [H] | 110.4 |
| C-C | O=[C]Nc1cnoc1 + [c]1cccc2ccccc12 | 102.0 |
| N-H | O=C([N]c1cnoc1)c1cccc2ccccc12 + hydrogen atom, [H] | 94.6 |
| C-N | O=[C]c1cccc2ccccc12 + [NH]c1cnoc1 | 82.5 |

O=Cc1ccc2nc(-c3ccccc3)[nH]c2c1:

| bond | radicals formed | bond dissociation enthalpy (kcal/mol) |
| --- | --- | --- |
| C-C | O=Cc1ccc2n[c][nH]c2c1 + phenyl radical, [c]1ccccc1 | 124.9 |
| C-H | O=Cc1c[c]c2nc(-c3ccccc3)[nH]c2c1 + hydrogen atom, [H] | 114.9 |
| C-H | O=Cc1[c]c2[nH]c(-c3ccccc3)nc2cc1 + hydrogen atom, [H] | 114.6 |
| C-H | O=Cc1[c]cc2nc(-c3ccccc3)[nH]c2c1 + hydrogen atom, [H] | 113.7 |
| C-H | O=Cc1ccc2nc(-c3cc[c]cc3)[nH]c2c1 + hydrogen atom, [H] | 113.1 |
| C-H | O=Cc1ccc2nc(-c3c[c]ccc3)[nH]c2c1 + hydrogen atom, [H] | 112.9 |
| C-H | O=Cc1ccc2nc(-c3[c]cccc3)[nH]c2c1 + hydrogen atom, [H] | 111.4 |
| C-C | formyl radical, [CH]=O + [c]1ccc2nc(-c3ccccc3)[nH]c2c1 | 100.9 |
| N-H | O=Cc1ccc2c(c1)[N]C(c1ccccc1)=N2 + hydrogen atom, [H] | 96.6 |
| C-H | O=[C]c1ccc2nc(-c3ccccc3)[nH]c2c1 + hydrogen atom, [H] | 91.1 |